Effects of one substituent (calculated, isolated molecules, 298.15 K, machine-learned potential, ±0.03 eV)

Bond dissociation enthalpy

substituent: molecule | product | bond dissociation enthalpy (eV)
- dimethylamino: CN(C)c1ccc2c(C(F)(F)F)c[nH]c2c1 | CN(C)c1ccc2c(c1)[N]C=C2C(F)(F)F + [H] | 3.820
- amino: Nc1ccc2c(C(F)(F)F)c[nH]c2c1 | Nc1ccc2c(c1)[N]C=C2C(F)(F)F + [H] | 3.893
- methylthio: CSc1ccc2c(C(F)(F)F)c[nH]c2c1 | CSc1ccc2c(c1)[N]C=C2C(F)(F)F + [H] | 3.985
- methoxy: COc1ccc2c(C(F)(F)F)c[nH]c2c1 | COc1ccc2c(c1)[N]C=C2C(F)(F)F + [H] | 4.009
- hydroxy: Oc1ccc2c(C(F)(F)F)c[nH]c2c1 | Oc1ccc2c(c1)[N]C=C2C(F)(F)F + [H] | 4.024
- mercapto: FC(F)(F)c1c[nH]c2cc(S)ccc12 | FC(F)(F)C1=C[N]c2cc(S)ccc21 + [H] | 4.048
- cyclopropyl: FC(F)(F)c1c[nH]c2cc(C3CC3)ccc12 | FC(F)(F)C1=C[N]c2cc(C3CC3)ccc21 + [H] | 4.059
- vinyl: C=Cc1ccc2c(C(F)(F)F)c[nH]c2c1 | C=Cc1ccc2c(c1)[N]C=C2C(F)(F)F + [H] | 4.064
- acetamido: CC(=O)Nc1ccc2c(C(F)(F)F)c[nH]c2c1 | CC(=O)Nc1ccc2c(c1)[N]C=C2C(F)(F)F + [H] | 4.080
- isopropyl: CC(C)c1ccc2c(C(F)(F)F)c[nH]c2c1 | CC(C)c1ccc2c(c1)[N]C=C2C(F)(F)F + [H] | 4.094
- ethyl: CCc1ccc2c(C(F)(F)F)c[nH]c2c1 | CCc1ccc2c(c1)[N]C=C2C(F)(F)F + [H] | 4.097
- methyl: Cc1ccc2c(C(F)(F)F)c[nH]c2c1 | Cc1ccc2c(c1)[N]C=C2C(F)(F)F + [H] | 4.101
- tert-butyl: CC(C)(C)c1ccc2c(C(F)(F)F)c[nH]c2c1 | CC(C)(C)c1ccc2c(c1)[N]C=C2C(F)(F)F + [H] | 4.116
- fluoro: Fc1ccc2c(C(F)(F)F)c[nH]c2c1 | Fc1ccc2c(c1)[N]C=C2C(F)(F)F + [H] | 4.119
- aminomethyl: NCc1ccc2c(C(F)(F)F)c[nH]c2c1 | NCc1ccc2c(c1)[N]C=C2C(F)(F)F + [H] | 4.119
- acetoxy: CC(=O)Oc1ccc2c(C(F)(F)F)c[nH]c2c1 | CC(=O)Oc1ccc2c(c1)[N]C=C2C(F)(F)F + [H] | 4.121
- ethynyl: C#Cc1ccc2c(C(F)(F)F)c[nH]c2c1 | C#Cc1ccc2c(c1)[N]C=C2C(F)(F)F + [H] | 4.126
- hydroxymethyl: OCc1ccc2c(C(F)(F)F)c[nH]c2c1 | OCc1ccc2c(c1)[N]C=C2C(F)(F)F + [H] | 4.134
- chloro: FC(F)(F)c1c[nH]c2cc(Cl)ccc12 | FC(F)(F)C1=C[N]c2cc(Cl)ccc21 + [H] | 4.136
- H: FC(F)(F)c1c[nH]c2ccccc12 | FC(F)(F)C1=C[N]c2ccccc21 + [H] | 4.142
- bromo: FC(F)(F)c1c[nH]c2cc(Br)ccc12 | FC(F)(F)C1=C[N]c2cc(Br)ccc21 + [H] | 4.142
- methoxycarbonyl: COC(=O)c1ccc2c(C(F)(F)F)c[nH]c2c1 | COC(=O)c1ccc2c(c1)[N]C=C2C(F)(F)F + [H] | 4.200
- acetyl: CC(=O)c1ccc2c(C(F)(F)F)c[nH]c2c1 | CC(=O)c1ccc2c(c1)[N]C=C2C(F)(F)F + [H] | 4.202
- carbamoyl: NC(=O)c1ccc2c(C(F)(F)F)c[nH]c2c1 | NC(=O)c1ccc2c(c1)[N]C=C2C(F)(F)F + [H] | 4.205
- formyl: O=Cc1ccc2c(C(F)(F)F)c[nH]c2c1 | O=Cc1ccc2c(c1)[N]C=C2C(F)(F)F + [H] | 4.210
- carboxy: O=C(O)c1ccc2c(C(F)(F)F)c[nH]c2c1 | O=C(O)c1ccc2c(c1)[N]C=C2C(F)(F)F + [H] | 4.215
- cyano: N#Cc1ccc2c(C(F)(F)F)c[nH]c2c1 | N#Cc1ccc2c(c1)[N]C=C2C(F)(F)F + [H] | 4.222
- trifluoromethyl: FC(F)(F)c1ccc2c(C(F)(F)F)c[nH]c2c1 | FC(F)(F)C1=C[N]c2cc(C(F)(F)F)ccc21 + [H] | 4.222
- methylsulfonyl: CS(=O)(=O)c1ccc2c(C(F)(F)F)c[nH]c2c1 | CS(=O)(=O)c1ccc2c(c1)[N]C=C2C(F)(F)F + [H] | 4.252
- nitro: O=[N+]([O-])c1ccc2c(C(F)(F)F)c[nH]c2c1 | O=[N+]([O-])c1ccc2c(c1)[N]C=C2C(F)(F)F + [H] | 4.256

substituent: molecule | product | bond dissociation enthalpy (eV)
- 4-cyanophenyl: CC(=O)OC(C)Cc1ccc(C#N)cc1 | [CH2]C(=O)OC(C)Cc1ccc(C#N)cc1 + [H] | 4.267
- propynyl: CC#CCC(C)OC(C)=O | [CH2]C(=O)OC(C)CC#CC + [H] | 4.270
- 4-methylphenyl: CC(=O)OC(C)Cc1ccc(C)cc1 | [CH2]C(=O)OC(C)Cc1ccc(C)cc1 + [H] | 4.270
- 4-pyridyl: CC(=O)OC(C)Cc1ccncc1 | [CH2]C(=O)OC(C)Cc1ccncc1 + [H] | 4.270
- amino: CC(=O)OC(C)CN | [CH2]C(=O)OC(C)CN + [H] | 4.270
- 4-nitrophenyl: CC(=O)OC(C)Cc1ccc([N+](=O)[O-])cc1 | [CH2]C(=O)OC(C)Cc1ccc([N+](=O)[O-])cc1 + [H] | 4.270
- ethynyl: C#CCC(C)OC(C)=O | C#CCC(C)OC([CH2])=O + [H] | 4.271
- H: CC(=O)OC(C)C | [CH2]C(=O)OC(C)C + [H] | 4.271
- ethyl: CCCC(C)OC(C)=O | [CH2]C(=O)OC(C)CCC + [H] | 4.271
- phenoxy: CC(=O)OC(C)COc1ccccc1 | [CH2]C(=O)OC(C)COc1ccccc1 + [H] | 4.271
- hydroxy: CC(=O)OC(C)CO | [CH2]C(=O)OC(C)CO + [H] | 4.271
- fluoromethyl: CC(=O)OC(C)CCF | [CH2]C(=O)OC(C)CCF + [H] | 4.273
- mercapto: CC(=O)OC(C)CS | [CH2]C(=O)OC(C)CS + [H] | 4.273
- vinyl: C=CCC(C)OC(C)=O | [CH2]C(=O)OC(C)CC=C + [H] | 4.274
- cyano: CC(=O)OC(C)CC#N | [CH2]C(=O)OC(C)CC#N + [H] | 4.275
- nitro: CC(=O)OC(C)C[N+](=O)[O-] | [CH2]C(=O)OC(C)C[N+](=O)[O-] + [H] | 4.276
- bromo: CC(=O)OC(C)CBr | [CH2]C(=O)OC(C)CBr + [H] | 4.276
- trifluoromethyl: CC(=O)OC(C)CC(F)(F)F | [CH2]C(=O)OC(C)CC(F)(F)F + [H] | 4.279
- fluoro: CC(=O)OC(C)CF | [CH2]C(=O)OC(C)CF + [H] | 4.293
- dimethylamino: CC(=O)OC(C)CN(C)C | [CH2]C(=O)OC(C)CN(C)C + [H] | 4.293
- isopropenyl: C=C(C)CC(C)OC(C)=O | [CH2]C(=O)OC(C)CC(=C)C + [H] | 4.323
- benzyl: CC(=O)OC(C)CCc1ccccc1 | [CH2]C(=O)OC(C)CCc1ccccc1 + [H] | 4.323

Deprotonation enthalpy

substituent: molecule | product | deprotonation enthalpy (eV)
- nitro: CC(C)(C)CC(O)C[N+](=O)[O-] | CC(C)(C)CC(O)[CH-][N+](=O)[O-] | 14.983
- formyl: CC(C)(C)CC(O)CC=O | CC(C)(C)CC(O)[CH-]C=O | 15.306
- acetyl: CC(=O)CC(O)CC(C)(C)C | CC(=O)[CH-]C(O)CC(C)(C)C | 15.423
- methylsulfonyl: CC(C)(C)CC(O)CS(C)(=O)=O | CC(C)(C)CC(O)[CH-]S(C)(=O)=O | 15.582
- carboxy: CC(C)(C)CC(O)CC(=O)O | CC(C)(C)CC(O)[CH-]C(=O)O | 15.590
- cyano: CC(C)(C)CC(O)CC#N | CC(C)(C)CC(O)[CH-]C#N | 15.736
- methoxycarbonyl: COC(=O)CC(O)CC(C)(C)C | COC(=O)[CH-]C(O)CC(C)(C)C | 15.772
- carbamoyl: CC(C)(C)CC(O)CC(N)=O | CC(C)(C)CC(O)[CH-]C(N)=O | 15.839